## Bond lengths and angles, calculated (gas phase, atoms numbered as in the SMILES, hydrogens last)

### CN(C)[C@H]1N[C@@H]1c1ccc(N)cc1

bond	length (Å)
C1-N2	1.456
N2-C3	1.455
N2-C4	1.429
C4-N5	1.457
N5-C6	1.480
C6-C7	1.482
C7:C8	1.393
C8:C9	1.388
C9:C10	1.395
C10-N11	1.400
C10:C12	1.396
C12:C13	1.388
C6-C4	1.480
C13:C7	1.394
C1-H14	1.089
C1-H15	1.088
C1-H16	1.100
C3-H17	1.089
C3-H18	1.100
C3-H19	1.088
C4-H20	1.092
N5-H21	1.015
C6-H22	1.084
C8-H23	1.083
C9-H24	1.083
N11-H25	1.007
N11-H26	1.007
C12-H27	1.083
C13-H28	1.081

angle	value (degrees)
C1-N2-C3	110.6
C1-N2-C4	110.4
C3-N2-C4	110.4
N2-C4-N5	118.0
N2-C4-C6	118.3
N5-C4-C6	60.5
C4-N5-C6	60.5
N5-C6-C7	117.6
N5-C6-C4	59.0
C7-C6-C4	122.4
C6-C7-C8	120.1
C6-C7-C13	121.6
C8-C7-C13	118.3
C7-C8-C9	121.2

### CN(C)[C@H]1N[C@H]1c1ccc([N+](=O)[O-])cc1

bond	length (Å)
C1-N2	1.452
N2-C3	1.452
N2-C4	1.421
C4-N5	1.453
N5-C6	1.473
C6-C7	1.482
C7:C8	1.395
C8:C9	1.388
C9:C10	1.385
C10-N11	1.467
N11=O12	1.223
N11-O13	1.222
C10:C14	1.387
C14:C15	1.387
C6-C4	1.490
C15:C7	1.395
C1-H16	1.088
C1-H17	1.089
C1-H18	1.100
C3-H19	1.088
C3-H20	1.101
C3-H21	1.089
C4-H22	1.094
N5-H23	1.012
C6-H24	1.083
C8-H25	1.082
C9-H26	1.078
C14-H27	1.078
C15-H28	1.079

angle	value (degrees)
C1-N2-C3	111.8
C1-N2-C4	110.6
C3-N2-C4	110.8
N2-C4-N5	115.2
N2-C4-C6	119.7
N5-C4-C6	60.1
C4-N5-C6	61.2
N5-C6-C7	117.8
N5-C6-C4	58.8
C7-C6-C4	122.0
C6-C7-C8	118.9
C6-C7-C15	121.7
C8-C7-C15	119.5
C7-C8-C9	120.9